Distorted molecules: calculated positions (Å) and forces (eV/Å, ±0.009); atoms in the order of the SMILES, hydrogens last

NCc1cc(C2CC2)n[nH]1

Energy above the relaxed shape: 8.680 eV

Positions:
N1 -0.420 3.446 -1.408
C2 -0.265 2.288 -1.852
C3 -0.062 1.106 -0.862
C4 0.342 -0.332 -1.016
C5 0.074 -0.731 0.230
C6 0.460 -2.269 0.650
C7 -0.519 -2.650 1.731
C8 0.903 -2.289 2.014
N9 -0.493 0.022 1.041
N10 -0.705 1.210 0.133
H11 -0.579 4.148 -1.935
H12 0.563 3.682 -1.053
H13 0.330 2.171 -2.831
H14 -1.361 2.260 -2.528
H15 0.567 -0.646 -1.955
H16 0.945 -2.647 -0.154
H17 -1.304 -2.360 1.935
H18 -0.599 -3.812 1.706
H19 0.889 -1.277 2.716
H20 1.822 -3.166 2.394
H21 -0.999 1.931 0.624

Forces:
N1 5.018 4.336 10.897
C2 -2.601 -9.950 -9.200
C3 3.028 -1.641 -10.755
C4 -0.533 6.738 -0.359
C5 2.738 -8.186 -0.302
C6 -3.019 6.837 0.882
C7 14.115 -11.775 -4.549
C8 2.664 0.521 5.516
N9 -2.823 4.752 0.933
N10 -1.947 -4.839 9.547
H11 -2.104 5.371 -4.946
H12 -1.659 0.528 0.297
H13 0.413 -0.216 1.581
H14 2.001 -1.608 1.769
H15 1.110 -1.622 -1.906
H16 0.851 -2.224 -1.944
H17 -13.032 6.630 3.470
H18 -0.014 1.778 0.238
H19 0.807 -2.479 -2.292
H20 -3.276 2.649 -1.091
H21 -1.736 4.403 2.216

F/C=C\OCC(F)(F)F

Energy above the relaxed shape: 0.729 eV

Positions:
F1 -1.138 -0.338 2.037
C2 -0.649 0.742 2.078
C3 0.078 1.277 1.100
O4 0.431 0.784 -0.110
C5 -0.026 -0.505 -0.452
C6 0.505 -0.801 -1.833
F7 1.836 -0.790 -1.870
F8 0.094 -2.017 -2.208
F9 0.065 0.074 -2.735
H10 -0.844 1.272 2.994
H11 0.470 2.268 1.256
H12 0.355 -1.265 0.230
H13 -1.113 -0.554 -0.485

Forces:
F1 -4.442 -9.722 -0.287
C2 3.882 8.485 0.245
C3 0.252 0.922 0.354
O4 0.024 -0.293 -0.326
C5 0.067 0.145 0.035
C6 0.026 0.035 0.004
F7 -0.035 -0.004 0.005
F8 -0.012 -0.052 -0.018
F9 0.001 -0.008 0.011
H10 0.221 0.540 0.068
H11 0.024 -0.004 -0.048
H12 0.021 -0.034 -0.010
H13 -0.031 -0.013 -0.033

CC(=O)NCC(=O)/C=C/C1CCC1

Energy above the relaxed shape: 2.257 eV

Positions:
C1 5.030 0.228 -2.220
C2 3.616 0.521 -1.922
O3 2.853 1.441 -2.465
N4 3.049 -0.287 -0.929
C5 1.705 -0.086 -0.520
C6 1.262 -1.161 0.569
O7 2.144 -1.869 0.819
C8 -0.114 -1.065 1.049
C9 -1.049 -0.291 0.706
C10 -2.510 -0.297 1.277
C11 -3.649 -0.338 0.249
C12 -4.475 0.577 1.119
C13 -3.122 1.093 1.735
H14 5.051 0.097 -3.279
H15 5.384 -0.575 -1.709
H16 5.594 1.099 -2.022
H17 3.541 -1.018 -0.564
H18 1.537 0.906 -0.205
H19 0.935 -0.217 -1.425
H20 -0.160 -1.782 1.834
H21 -0.870 0.447 -0.102
H22 -2.566 -1.042 2.012
H23 -4.081 -1.327 0.131
H24 -3.381 0.069 -0.707
H25 -4.958 0.150 1.878
H26 -5.052 1.343 0.731
H27 -2.879 1.333 2.763
H28 -2.619 1.958 1.135

Forces:
C1 -1.492 2.009 -1.718
C2 -4.996 2.126 0.358
O3 3.534 -3.461 1.825
N4 -0.502 3.239 -2.519
C5 -2.912 -1.626 -1.741
C6 -0.986 6.021 -4.440
O7 2.501 -4.479 2.721
C8 4.101 -3.969 2.330
C9 -5.001 3.602 -1.652
C10 2.287 2.274 -2.017
C11 -0.539 -1.662 0.473
C12 3.551 2.354 -0.676
C13 2.151 0.407 -1.270
H14 0.381 -0.366 -0.758
H15 1.033 -2.284 1.347
H16 0.718 0.890 0.332
H17 1.349 -2.151 1.177
H18 -0.126 1.240 0.516
H19 1.675 0.236 1.557
H20 -0.947 -0.601 0.783
H21 -0.231 -0.402 0.480
H22 -0.374 -1.019 1.121
H23 -0.005 -0.134 -0.431
H24 0.148 0.319 -0.356
H25 -2.163 -2.273 2.661
H26 -1.238 1.226 -1.145
H27 -0.862 0.045 0.391
H28 -1.059 -1.561 0.653

CC(=O)C[C@H]1N[C@H]1OC(C)=O

Energy above the relaxed shape: 2.037 eV

Positions:
C1 -2.809 0.972 -1.446
C2 -1.442 1.459 -1.043
O3 -0.704 2.023 -1.822
C4 -1.039 1.200 0.393
C5 0.405 1.509 0.648
N6 0.997 0.846 1.831
C7 1.433 0.475 0.505
O8 0.758 -0.494 -0.019
C9 1.872 -1.798 0.397
C10 1.326 -3.122 -0.037
O11 2.920 -1.613 0.953
H12 -2.816 -0.119 -1.438
H13 -3.053 1.330 -2.442
H14 -3.560 1.305 -0.730
H15 -1.251 0.161 0.646
H16 -1.679 1.809 1.038
H17 0.716 2.519 0.420
H18 1.693 1.426 2.283
H19 2.433 0.726 0.185
H20 1.076 -3.092 -1.095
H21 2.058 -3.895 0.159
H22 0.410 -3.329 0.515

Forces:
C1 -0.016 0.004 -0.041
C2 0.056 -0.026 0.097
O3 -0.039 0.011 -0.038
C4 -0.078 0.042 -0.073
C5 0.461 2.050 0.725
N6 -0.073 -0.155 0.650
C7 -0.627 3.999 0.222
O8 3.147 -7.787 -0.437
C9 -0.129 0.381 0.039
C10 -0.356 0.420 -0.111
O11 -2.365 0.592 -1.170
H12 0.004 0.006 0.000
H13 -0.002 -0.008 0.013
H14 0.002 0.002 0.004
H15 -0.076 0.146 -0.008
H16 0.024 0.071 -0.004
H17 -0.127 0.140 0.226
H18 -0.014 0.104 -0.058
H19 0.108 -0.144 -0.079
H20 -0.008 0.070 0.020
H21 0.097 0.001 0.034
H22 0.012 0.079 -0.010

C=C(S)CO/C=C\NC(C)=O

Energy above the relaxed shape: 5.115 eV

Positions:
C1 1.170 3.967 -0.754
C2 0.620 2.793 -1.204
S3 1.317 1.973 -2.646
C4 -0.523 2.100 -0.741
O5 -0.341 0.849 -0.507
C6 0.485 0.590 0.757
C7 0.476 -0.667 1.115
N8 -0.293 -1.794 0.671
C9 -0.089 -3.150 1.146
C10 -1.306 -3.997 0.722
O11 0.613 -3.423 1.963
H12 1.831 4.374 -1.117
H13 0.693 4.383 0.104
H14 0.907 0.726 -2.300
H15 -0.866 2.581 0.151
H16 -1.536 2.059 -1.407
H17 1.095 1.320 0.831
H18 1.182 -0.978 1.951
H19 -1.055 -1.453 0.020
H20 -1.566 -3.707 -0.183
H21 -0.709 -4.926 0.432
H22 -2.026 -3.902 1.394

Forces:
C1 -13.137 -9.206 6.000
C2 3.264 2.343 -2.409
S3 0.158 0.034 0.159
C4 -5.674 3.340 -0.295
O5 2.094 -6.692 3.461
C6 -5.886 -3.847 -5.098
C7 1.488 -3.470 2.649
N8 0.037 2.732 -0.970
C9 -8.988 4.471 -5.859
C10 7.320 -2.197 -1.162
O11 7.100 -2.400 6.492
H12 12.129 7.083 -6.617
H13 -0.266 0.447 0.426
H14 0.101 0.536 -0.075
H15 -0.421 0.849 0.877
H16 2.527 0.978 0.645
H17 4.267 4.602 1.581
H18 -0.921 0.516 -1.113
H19 1.285 -1.446 0.973
H20 -1.839 1.745 -4.045
H21 -1.789 0.111 1.358
H22 -2.852 -0.530 3.024

CP(C)CC(=O)C(=O)COC(F)(F)F

Energy above the relaxed shape: 10.712 eV

Positions:
C1 -0.974 -2.849 -0.980
P2 0.913 -2.256 -1.135
C3 0.801 -1.958 0.645
C4 0.628 -0.860 -2.023
C5 -0.256 0.137 -1.573
O6 -1.240 0.354 -1.573
C7 0.263 1.303 -0.492
O8 1.621 1.377 -0.316
C9 -0.712 2.142 0.155
O10 0.072 3.137 1.100
C11 0.203 2.495 2.396
F12 0.633 1.399 2.392
F13 0.843 3.421 3.110
F14 -1.128 2.539 3.204
H15 -1.372 -3.124 -2.081
H16 -1.163 -3.574 -0.482
H17 -1.634 -2.091 -0.563
H18 0.165 -1.045 0.791
H19 1.853 -1.256 0.694
H20 0.870 -2.470 1.412
H21 1.465 -0.215 -2.284
H22 0.398 -0.952 -2.979
H23 -1.123 2.939 -0.402
H24 -1.511 1.645 0.800

Forces:
C1 1.840 8.273 -9.801
P2 -2.084 -6.618 2.266
C3 3.302 11.215 -6.895
C4 2.277 4.257 0.263
C5 26.696 -0.895 5.779
O6 -32.984 3.841 -3.466
C7 11.014 -2.277 -0.975
O8 -6.910 0.340 -0.249
C9 0.217 2.379 4.026
O10 -1.500 -3.850 1.922
C11 -5.311 10.938 -0.331
F12 2.550 -6.752 0.459
F13 0.837 -1.079 -0.140
F14 2.456 -0.964 -2.510
H15 0.667 0.769 2.307
H16 -1.200 -9.366 6.277
H17 0.251 0.639 -0.311
H18 -0.208 -1.180 0.286
H19 -2.048 -1.693 0.445
H20 0.310 -5.934 6.538
H21 1.356 -0.377 0.989
H22 -1.732 -2.154 -4.402
H23 -0.869 0.078 -1.358
H24 1.074 0.412 -1.119